**Conformers of CN(C/C=N\O)c1nc(Cc2nc3sccc3nc2NO)cs1 (computed, isolated molecules, atoms numbered as in the SMILES, hydrogens last, ±0.004 eV)**

conformer: shape | relative energy (eV)
1: C1-N2-C3-C4 78°; N2-C3-C4-N5 -138°; C4-N5-O6-H30 179°; C1-N2-C7-N8 -164°; N8-C9-C10-C11 95°; hydrogen bond O21-H···N8 1.83 Å | 0.000
2: C1-N2-C3-C4 116°; N2-C3-C4-N5 -179°; C4-N5-O6-H30 -180°; C1-N2-C7-N8 -9°; N8-C9-C10-C11 72°; hydrogen bond N20-H···N8 1.95 Å; hydrogen bond O21-H···N18 1.91 Å | 0.013
3: C1-N2-C3-C4 128°; N2-C3-C4-N5 -173°; C4-N5-O6-H30 -179°; C1-N2-C7-N8 169°; N8-C9-C10-C11 84°; hydrogen bond N20-H···N8 2.00 Å; hydrogen bond O21-H···N18 1.91 Å | 0.029
4: C1-N2-C3-C4 -70°; N2-C3-C4-N5 115°; C4-N5-O6-H30 180°; C1-N2-C7-N8 -168°; N8-C9-C10-C11 103°; hydrogen bond O21-H···N8 1.84 Å | 0.080
5: C1-N2-C3-C4 -71°; N2-C3-C4-N5 163°; C4-N5-O6-H30 -178°; C1-N2-C7-N8 12°; N8-C9-C10-C11 99°; hydrogen bond O21-H···N8 1.83 Å | 0.089